Reaction enthalpies from bond strengths, computed (isolated molecules, 298.15 K, bond dissociation enthalpies in kJ/mol, ±2 kJ/mol)

NC(=O)C1CCN(Br)CC1 + ClCl -> Cl + NC(=O)C1(Cl)CCN(Br)CC1
Broken: H-C in NC(=O)C1CCN(Br)CC1 387.4, Cl-Cl in ClCl 242.0
Formed: H-Cl in Cl 431.1, C-Cl in NC(=O)C1(Cl)CCN(Br)CC1 330.9
ΔH = 629.4 - 762.0 = -132.6 kJ/mol